**Geometry (computed, isolated molecules, Å, at the energy minimum)**

43
C17H21ClN2O2
C 1.8030 -1.3011 -0.0700
H -0.9582 0.8897 1.2063
C -0.6256 0.5139 2.1653
C -1.6677 0.1689 3.1393
C 0.6819 0.3933 2.4062
C 1.6779 -0.4111 -1.3258
C -3.4713 -0.4985 4.9763
H -0.6663 1.9799 -1.7960
C -0.0769 -1.8184 -2.6876
C -3.0191 0.3356 2.8158
O 1.1697 1.3113 0.2695
N -1.2752 -0.3088 4.3282
Cl -0.6136 -3.1565 -1.6351
C -3.9524 -0.0097 3.7654
H -1.0640 -1.7485 -4.6362
H 2.4443 -0.6813 -2.0613
H 2.4510 1.4219 1.8742
C -1.2072 -1.3527 -3.6290
C 0.0802 0.4574 -3.0866
H 3.5518 -0.3205 0.7407
H 2.2341 2.0481 -2.7726
C 2.5358 -0.5732 1.0469
C 0.3039 -0.5384 -1.9645
H -3.3019 0.7227 1.8469
H 2.2954 -2.2425 -0.3091
N -2.1744 -0.6413 5.2453
H 1.0090 0.0280 3.3726
H -4.1372 -0.7935 5.7746
H -0.0897 2.5871 -3.3508
C 0.1056 1.8653 -2.5582
C 1.4973 2.0879 -1.9654
H 1.5719 3.0752 -1.5114
H 2.9723 1.2110 -0.7172
H 0.8042 -1.5562 0.2859
H 0.8738 0.3434 -3.8434
H 0.7695 -2.2112 -3.2477
H -2.1802 -1.6651 -3.2571
H -0.4569 -0.3336 -1.2041
H -5.0134 0.0897 3.5903
H 2.6195 -1.2048 1.9309
O -1.1649 0.0748 -3.6492
C 1.9064 1.0582 -0.9200
C 1.7576 0.7036 1.4174
SMILES: Cl[C@H]1CO[C@H]2CC[C@H]3O[C@@H](/C=C/c4cccnn4)CC[C@H]3[C@H]12

43
C17H21ClN2O2
C 1.0118 1.3903 -1.6392
Cl 4.2516 0.7654 -2.1373
N -2.9973 2.7151 3.3581
C 3.7747 -1.8741 -1.6703
C 0.3909 -2.8439 -2.3603
H -1.6746 1.3585 -1.0277
H -2.4731 -0.4416 4.3994
H -0.8188 -0.4892 -2.0765
H -4.2886 2.9371 6.3255
H 1.8005 -0.3013 -0.5680
N -3.5935 3.2219 4.4298
H 0.9217 1.8718 0.4622
H 2.0177 -2.6374 -3.7396
C -0.1176 -2.2341 -1.0644
C 3.4375 -0.7390 -2.6314
H 0.0665 3.0201 -0.5663
H 0.4708 -3.9280 -2.2822
H -1.1133 -2.6056 -0.8238
C -3.7989 2.4491 5.4949
H 4.7248 -2.3468 -1.9180
H 3.8207 -0.9563 -3.6255
H 1.9595 1.8995 -1.7900
O -0.7519 -0.1888 -0.0459
H -0.3063 -2.6271 -3.1739
C -0.1699 -0.7338 -1.2181
C -2.8024 0.5870 4.4423
C 0.2902 1.9614 -0.4247
C -1.6942 1.6876 1.0624
C 1.9051 -0.7655 -2.6758
H 0.4069 1.5607 -2.5371
C -3.4195 1.1112 5.5540
O 2.7112 -2.8064 -1.8017
H -1.9859 2.7312 1.0689
C -1.9452 0.9327 2.1344
H 0.5466 -2.4912 -0.2379
H -3.6058 0.5207 6.4390
C 1.7494 -2.2948 -2.7326
H -1.6543 -0.1096 2.1324
C 1.2076 -0.1176 -1.4712
H 1.5366 -0.3152 -3.6002
C -1.0061 1.1992 -0.1662
C -2.6038 1.4341 3.3458
H 3.8186 -1.5074 -0.6433
SMILES: Cl[C@H]1CO[C@H]2CC[C@H]3O[C@@H](/C=C/c4cccnn4)CC[C@@H]3[C@@H]12

19
C8H7ClO2S
C -0.8521 -1.0396 -0.6144
C -1.4912 -1.7944 -2.8899
H -1.1913 -0.7041 1.4368
H 3.3084 2.4378 0.3868
C 0.3905 0.5321 0.8305
H -1.8781 1.5413 0.9525
S 1.1707 1.5268 -0.3373
H -2.2833 -0.0946 -1.8398
H 0.8274 -0.1573 2.8238
O -1.9543 0.8468 0.2947
Cl -0.3484 -3.1650 -2.7331
H 3.0830 1.2064 2.6949
C 1.1395 0.4262 1.9703
C -1.5739 -0.9011 -1.7271
C 2.3556 1.1586 1.9002
H -0.1437 -1.8510 -0.5149
C 2.4975 1.8057 0.7063
C -0.9394 -0.1060 0.5521
O -2.1171 -1.6685 -3.8924
SMILES: O=C(Cl)/C=C/[C@H](O)c1cccs1

19
C8H7ClO2S
H -0.7984 0.9028 -1.7144
C 0.4700 1.2797 2.0334
C 0.1550 0.0020 1.7841
H 1.8647 -2.2990 -2.9508
H 0.6728 -0.7727 2.3382
C -0.2210 -0.0069 -1.6544
C 1.2165 -1.6846 -2.3495
H 0.6762 -0.0740 -3.6785
C 0.5826 -0.5285 -2.7048
H -1.6400 0.2009 0.6383
C -0.1781 -0.7805 -0.5273
C -0.8432 -0.5253 0.7959
O -1.3400 -1.7220 1.3811
H -1.9170 -2.1453 0.7407
O -0.9117 2.3904 0.4220
C -0.1630 2.4142 1.3478
H 1.2143 1.5232 2.7749
Cl 0.3152 3.9755 2.0682
S 0.8451 -2.1499 -0.7449
SMILES: O=C(Cl)/C=C\[C@H](O)c1cccs1

34
C13H12F3N3O2S
C 1.6505 -3.9599 -1.3418
C 0.1050 0.5035 -0.9962
H 1.3835 1.0522 3.8129
N 0.7513 1.8289 3.7107
C -0.2725 1.2745 0.2334
H 2.7913 -4.5143 -3.0695
C 1.1788 -1.5607 -2.6683
H 0.3307 -4.0684 0.8892
H 1.8387 -4.8894 -0.8199
H 2.3653 -2.3807 -4.2560
H 0.2868 2.1379 4.5444
S 1.9205 0.1460 1.5201
F -4.5007 4.5308 0.2381
C 0.0484 1.8837 2.5411
F -4.0695 2.5174 -0.3653
C 0.8796 -2.9818 -0.7269
C 0.6533 -1.7761 -1.4047
C -1.6986 2.7439 1.1825
H 0.9838 -0.6317 -3.1843
C 2.1896 -3.7450 -2.6079
C -3.5233 3.6734 -0.0180
N -1.3506 2.0632 0.1142
O -0.1200 -0.8777 -0.7217
C 0.4590 1.1435 1.4096
H 1.3436 -1.0478 1.2994
O -2.7890 3.5881 1.1212
N 0.3867 -3.1114 0.5799
C -1.0682 2.7078 2.4113
H -1.4361 3.3054 3.2321
F -2.8281 4.1377 -1.0459
C 1.9545 -2.5505 -3.2717
H -0.4923 -2.6341 0.7116
H -0.5147 0.8370 -1.8274
H 1.1625 0.6546 -1.2261
SMILES: Nc1ccccc1OCc1nc(OC(F)(F)F)cc(N)c1S

26
C11H14O
H 0.4507 3.7762 0.3105
C -1.8642 -1.2929 -0.9585
C 0.1106 2.9679 0.9529
H 1.6491 1.8006 2.1514
H 0.8385 -2.2868 -1.3745
C 1.0871 1.8009 1.2215
H -0.2687 3.3890 1.8825
C -0.9858 -0.3554 -3.2581
C -0.1118 0.8354 1.1050
H 1.7758 1.6569 0.3882
H -1.6242 -1.6348 1.0926
H -1.9398 2.0637 0.5666
C 1.4881 -2.7335 -0.6388
H -2.8212 -1.7962 -0.9858
H 2.0757 -3.5891 -0.9311
H 0.5739 -0.2812 -0.5812
O 0.9906 -1.2397 1.2017
C 1.6068 -2.2970 0.6159
C -0.8804 1.9445 0.3534
H -0.7452 1.8428 -0.7240
C -1.1953 -1.1989 0.1984
H 2.2610 -2.7818 1.3264
H -0.5538 0.6461 2.0852
C -1.3827 -0.7738 -2.1964
C 0.1018 -0.4762 0.3865
H -0.6364 0.0134 -4.1903
SMILES: C#C/C=C\[C@H](OC=C)C1CCC1